Computed isomers (gas phase, 298.15 K):

**C13H14ClN5O4 (±0.3 kcal/mol)**

isomer,ΔH relative to the lowest isomer listed (kcal/mol)
COC(=O)C(=O)NNc1cc(/N=C/[C@H]2C[C@]2(Cl)C(C)=O)ncn1,0.0
COC(=O)C(=O)NNc1cc(/N=C/[C@H]2C[C@@]2(Cl)C(C)=O)ncn1,0.8
COC(=O)C(=O)NNc1cc(/N=C\[C@H]2C[C@]2(Cl)C(C)=O)ncn1,1.9
COC(=O)C(=O)NNc1cc(/N=C\[C@H]2C[C@@]2(Cl)C(C)=O)ncn1,2.2

**C14H14BrF2N4OP (±1 kcal/mol)**

isomer,ΔH relative to the lowest isomer listed (kcal/mol)
C[P@](CCOc1ccnnc1)[C@@]1(Br)CNc2c(F)ncc(F)c21,0.0
C#Cc1cc(Br)c([P@](C)[C@H](C)C(C)(F)F)c(Nc2nnco2)n1,8.6